Bond lengths and angles of Cc1cnc(NCc2cncn2C#N)c(OCN)c1NO, computed (gas phase, atoms numbered as in the SMILES, hydrogens last):

| bond | length (Å) |
| --- | --- |
| C1-C2 | 1.500 |
| C2:C3 | 1.383 |
| C3:N4 | 1.344 |
| N4:C5 | 1.324 |
| C5-N6 | 1.374 |
| N6-C7 | 1.443 |
| C7-C8 | 1.493 |
| C8:C9 | 1.358 |
| C9:N10 | 1.388 |
| N10:C11 | 1.295 |
| C11:N12 | 1.387 |
| N12-C13 | 1.340 |
| C13#N14 | 1.159 |
| C5:C15 | 1.405 |
| C15-O16 | 1.376 |
| O16-C17 | 1.471 |
| C17-N18 | 1.407 |
| C15:C19 | 1.383 |
| C19-N20 | 1.408 |
| N20-O21 | 1.432 |
| C19:C2 | 1.409 |
| N12:C8 | 1.400 |

| angle | value (degrees) |
| --- | --- |
| C1-C2-C3 | 120.7 |
| C1-C2-C19 | 122.8 |
| C3-C2-C19 | 116.4 |
| C2-C3-N4 | 125.9 |
| C3-N4-C5 | 116.7 |
| N4-C5-N6 | 119.5 |
| N4-C5-C15 | 122.8 |
| N6-C5-C15 | 117.7 |
| C5-N6-C7 | 121.8 |
| N6-C7-C8 | 111.5 |
| C7-C8-C9 | 134.7 |
| C7-C8-N12 | 121.0 |
| C9-C8-N12 | 104.3 |
| C8-C9-N10 | 111.5 |